## Calculated bonds broken and formed (isolated molecules, 298.15 K, bond dissociation enthalpies in kJ/mol, machine-learned potential, ±2 kJ/mol)

CCCC=CCP(=O)(O)O + OO (hydrogen peroxide) → CCCC=CO + O=P(O)(O)CO: ΔH -200 kJ/mol
  broken: C-C in CCCC=CCP(=O)(O)O 427, O-O in OO (hydrogen peroxide) 210
  formed: C-O in CCCC=CO 457, C-O in O=P(O)(O)CO 380